## Effects of one substituent (computed, gas phase, 298.15 K, ±2 kJ/mol)

### Bond dissociation enthalpy

{"substituent": "methoxycarbonyl", "molecule": "COC(=O)CCc1cccc(C(=O)O)c1", "product": "COC(=O)CCc1cc[c]c(C(=O)O)c1 + [H]", "bond_dissociation_enthalpy_kj_per_mol": 477}
{"substituent": "phenyl", "molecule": "O=C(O)c1cccc(CCc2ccccc2)c1", "product": "O=C(O)c1[c]ccc(CCc2ccccc2)c1 + [H]", "bond_dissociation_enthalpy_kj_per_mol": 477}
{"substituent": "benzyl", "molecule": "O=C(O)c1cccc(CCCc2ccccc2)c1", "product": "O=C(O)c1[c]ccc(CCCc2ccccc2)c1 + [H]", "bond_dissociation_enthalpy_kj_per_mol": 477}
{"substituent": "fluoro", "molecule": "O=C(O)c1cccc(CCF)c1", "product": "O=C(O)c1[c]ccc(CCF)c1 + [H]", "bond_dissociation_enthalpy_kj_per_mol": 477}
{"substituent": "H", "molecule": "CCc1cccc(C(=O)O)c1", "product": "CCc1cc[c]c(C(=O)O)c1 + [H]", "bond_dissociation_enthalpy_kj_per_mol": 477}
{"substituent": "dimethylamino", "molecule": "CN(C)CCc1cccc(C(=O)O)c1", "product": "CN(C)CCc1cc[c]c(C(=O)O)c1 + [H]", "bond_dissociation_enthalpy_kj_per_mol": 477}
{"substituent": "mercapto", "molecule": "O=C(O)c1cccc(CCS)c1", "product": "O=C(O)c1[c]ccc(CCS)c1 + [H]", "bond_dissociation_enthalpy_kj_per_mol": 477}
{"substituent": "bromo", "molecule": "O=C(O)c1cccc(CCBr)c1", "product": "O=C(O)c1[c]ccc(CCBr)c1 + [H]", "bond_dissociation_enthalpy_kj_per_mol": 478}

{"substituent": "methylthio", "molecule": "C=CCC(=O)SC", "product": "[CH2]C=C + CS[C]=O", "bond_dissociation_enthalpy_kj_per_mol": 284}
{"substituent": "H", "molecule": "C=CCC=O", "product": "[CH2]C=C + [CH]=O", "bond_dissociation_enthalpy_kj_per_mol": 285}
{"substituent": "ethynyl", "molecule": "C#CC(=O)CC=C", "product": "C#C[C]=O + [CH2]C=C", "bond_dissociation_enthalpy_kj_per_mol": 287}
{"substituent": "ethyl", "molecule": "C=CCC(=O)CC", "product": "[CH2]C=C + CC[C]=O", "bond_dissociation_enthalpy_kj_per_mol": 287}
{"substituent": "methoxymethyl", "molecule": "C=CCC(=O)COC", "product": "[CH2]C=C + COC[C]=O", "bond_dissociation_enthalpy_kj_per_mol": 288}
{"substituent": "benzyl", "molecule": "C=CCC(=O)Cc1ccccc1", "product": "[CH2]C=C + O=[C]Cc1ccccc1", "bond_dissociation_enthalpy_kj_per_mol": 290}
{"substituent": "2-hydroxyethyl", "molecule": "C=CCC(=O)CCO", "product": "[CH2]C=C + O=[C]CCO", "bond_dissociation_enthalpy_kj_per_mol": 292}
{"substituent": "propargyl", "molecule": "C#CCC(=O)CC=C", "product": "C#CC[C]=O + [CH2]C=C", "bond_dissociation_enthalpy_kj_per_mol": 293}

### Deprotonation enthalpy

{"substituent": "carboxy", "molecule": "CN(CC(=O)O)C(=O)CCCO", "product": "CN(CC(=O)O)C(=O)[CH-]CCO", "deprotonation_enthalpy_kj_per_mol": 1439}
{"substituent": "4-nitrophenyl", "molecule": "CN(Cc1ccc([N+](=O)[O-])cc1)C(=O)CCCO", "product": "CN(Cc1ccc([N+](=O)[O-])cc1)C(=O)[CH-]CCO", "deprotonation_enthalpy_kj_per_mol": 1478}
{"substituent": "2-furyl", "molecule": "CN(Cc1ccco1)C(=O)CCCO", "product": "CN(Cc1ccco1)C(=O)[CH-]CCO", "deprotonation_enthalpy_kj_per_mol": 1508}
{"substituent": "methyl", "molecule": "CCN(C)C(=O)CCCO", "product": "CCN(C)C(=O)[CH-]CCO", "deprotonation_enthalpy_kj_per_mol": 1522}
{"substituent": "H", "molecule": "CN(C)C(=O)CCCO", "product": "CN(C)C(=O)[CH-]CCO", "deprotonation_enthalpy_kj_per_mol": 1522}
{"substituent": "dimethylphosphino", "molecule": "CN(CP(C)C)C(=O)CCCO", "product": "CN(CP(C)C)C(=O)[CH-]CCO", "deprotonation_enthalpy_kj_per_mol": 1537}